Calculated positions (Å), relaxed molecules. Atoms in the order of the SMILES, hydrogens last

O=C(/C=C/Cl)OCOC(F)(F)F

Bonds of each atom but hydrogen, with their lengths:
O1: C2 1.207
C2: O1 1.207, C3 1.474, O6 1.347
C3: C2 1.474, C4 1.332, H13 1.079
C4: C3 1.332, Cl5 1.710, H14 1.079
Cl5: C4 1.710
O6: C2 1.347, C7 1.422
C7: O6 1.422, O8 1.401, H15 1.085, H16 1.087
O8: C7 1.401, C9 1.350
C9: O8 1.350, F10 1.316, F11 1.330, F12 1.335
F10: C9 1.316
F11: C9 1.330
F12: C9 1.335

Angles: O1–C2–C3 126°, O1–C2–O6 123°, C3–C2–O6 111°, C2–C3–C4 118°, C3–C4–Cl5 123°, C2–O6–C7 114°, O6–C7–O8 107°, C7–O8–C9 116°, O8–C9–F10 108°, O8–C9–F11 113°, O8–C9–F12 112°, F10–C9–F11 109°, F10–C9–F12 109°, F11–C9–F12 107°

C3=C4 E: C2 and Cl5 on opposite sides

{"atoms": ["O", "C", "C", "C", "Cl", "O", "C", "O", "C", "F", "F", "F", "H", "H", "H", "H"],
 "positions": [[0.509, -1.051, 1.65], [0.842, -0.231, 0.829], [2.224, 0.17, 0.509], [3.223, -0.416, 1.166], [4.866, -0.034, 0.884], [-0.039, 0.45, 0.071], [-1.395, 0.107, 0.33], [-2.185, 0.904, -0.509], [-2.483, 0.37, -1.712], [-3.16, 1.268, -2.395], [-1.399, 0.027, -2.403], [-3.232, -0.729, -1.594], [2.386, 0.924, -0.246], [3.05, -1.169, 1.919], [-1.654, 0.366, 1.351], [-1.553, -0.954, 0.152]]}

CCCCOC(C)=O

Bonds of each atom but hydrogen, with their lengths:
C1: C2 1.522, H9 1.089, H10 1.090, H11 1.089
C2: C1 1.522, C3 1.522, H12 1.091, H13 1.093
C3: C2 1.522, C4 1.509, H14 1.093, H15 1.092
C4: C3 1.509, O5 1.438, H16 1.089, H17 1.091
O5: C4 1.438, C6 1.344
C6: O5 1.344, C7 1.499, O8 1.204
C7: C6 1.499, H18 1.085, H19 1.088, H20 1.087
O8: C6 1.204

Angles: C1–C2–C3 112°, C2–C3–C4 114°, C3–C4–O5 108°, C4–O5–C6 115°, O5–C6–C7 111°, O5–C6–O8 123°, C7–C6–O8 126°

{"atoms": ["C", "C", "C", "C", "O", "C", "C", "O", "H", "H", "H", "H", "H", "H", "H", "H", "H", "H", "H", "H"],
 "positions": [[0.717, 3.0, 0.683], [0.179, 1.743, 0.015], [1.234, 0.65, -0.076], [0.751, -0.597, -0.776], [-0.3, -1.168, 0.022], [-0.852, -2.286, -0.481], [-1.935, -2.803, 0.418], [-0.504, -2.788, -1.518], [1.56, 3.406, 0.125], [1.06, 2.785, 1.695], [-0.046, 3.775, 0.747], [-0.681, 1.365, 0.57], [-0.177, 1.981, -0.991], [2.101, 1.024, -0.627], [1.585, 0.386, 0.924], [1.543, -1.336, -0.89], [0.356, -0.375, -1.768], [-2.358, -3.705, -0.011], [-2.707, -2.045, 0.535], [-1.525, -3.012, 1.403]]}